Computed reaction enthalpies from bond strengths (isolated molecules, 298.15 K, bond dissociation enthalpies in kJ/mol, machine-learned potential, ±2 kJ/mol):

CC(C)(C)C=NCCCl + Cl (hydrogen chloride) → CC(C)(C)C=NCCl + CCl (chloromethane); broken C-C in CC(C)(C)C=NCCCl 329, Cl-H in Cl (hydrogen chloride) 431; formed C-Cl in CC(C)(C)C=NCCl 304, C-H in CCl (chloromethane) 415; ΔH 760 - 719 = 41 kJ/mol